Distorted molecules: calculated positions (Å) and forces (eV/Å, ±0.009); atoms in the order of the SMILES, hydrogens last

CC(=O)N[C@H]1NC(=O)[C@@H]1C(=O)O

Energy above the relaxed shape: 7.32 eV

atom x y z Fx Fy Fz
C1 -1.22 3.22 -0.38 0.49 -3.76 1.81
C2 -1.12 1.63 -0.71 4.11 4.60 -5.51
O3 -1.01 1.41 -2.04 -1.75 -0.50 5.28
N4 -0.39 0.91 0.16 -1.28 -0.67 0.31
C5 -0.01 -0.39 -0.40 -3.04 0.16 6.85
N6 1.10 -0.32 -1.07 7.00 0.08 -7.54
C7 1.97 -1.04 -0.31 -1.86 -6.17 2.14
O8 2.90 -1.84 -0.32 -0.30 3.06 -1.26
C9 0.65 -1.36 0.72 0.70 6.45 1.66
C10 -0.08 -2.64 1.04 20.07 13.13 13.44
O11 -0.80 -3.10 0.47 -16.69 -11.66 -11.77
O12 0.72 -3.05 2.31 -3.46 -1.74 -3.15
H13 -0.26 3.69 -0.21 0.40 -0.41 -0.28
H14 -1.76 3.28 0.52 -0.69 0.41 1.34
H15 -1.76 3.73 -1.08 -1.37 1.13 -2.31
H16 0.10 1.32 0.99 -1.02 -0.50 -1.05
H17 -0.86 -0.71 -0.89 -1.48 -1.11 -1.09
H18 1.10 -0.38 -2.14 0.36 0.78 2.20
H19 0.95 -0.54 1.78 -1.29 -2.98 -2.81
H20 0.33 -3.94 2.14 1.11 -0.29 1.76

Bond to hydrogen, length, relaxed length, force on H away from its neighbour:
C1–H13 1.08 1.09 0.13
C1–H14 1.05 1.09 1.52
C1–H15 1.02 1.08 2.87
N4–H16 1.05 1.01 -1.50
C5–H17 1.03 1.09 2.08
N6–H18 1.07 1.00 -2.24
C9–H19 1.37 1.08 -4.23
O12–H20 0.99 0.97 -0.48

CS(=O)(=O)C(=O)/C=C/[C@H](O)c1ccccc1

Energy above the relaxed shape: 0.76 eV

atom x y z Fx Fy Fz
C1 1.24 -1.56 -4.52 2.10 -0.17 2.04
S2 0.43 -1.26 -2.96 3.28 -2.01 0.03
O3 -0.93 -1.52 -3.12 -2.99 -0.05 -0.30
O4 1.14 -2.00 -1.93 -0.26 0.95 -0.52
C5 0.72 0.51 -2.76 -0.92 0.65 2.22
O6 1.39 1.10 -3.54 0.99 0.45 -1.52
C7 0.14 1.16 -1.57 -0.59 -0.60 0.13
C8 -0.63 0.55 -0.66 0.21 -2.25 -0.75
C9 -1.22 1.18 0.53 -1.19 0.88 -0.49
O10 -0.94 2.60 0.43 -0.51 -0.45 1.97
C11 -0.73 0.54 1.80 1.71 0.44 0.10
C12 -1.56 -0.14 2.63 -0.38 -1.12 2.16
C13 -1.11 -0.74 3.87 2.88 2.88 -4.20
C14 0.24 -0.62 4.15 -0.06 -0.32 0.50
C15 1.14 0.08 3.33 -3.62 -0.07 -1.50
C16 0.65 0.64 2.15 -0.35 0.11 0.07
H17 0.80 -0.95 -5.23 -0.64 0.79 -1.37
H18 2.33 -1.33 -4.38 -1.16 -0.11 -0.28
H19 1.16 -2.63 -4.70 -0.33 -0.16 -0.09
H20 0.27 2.20 -1.46 0.46 0.84 -0.24
H21 -0.81 -0.56 -0.76 0.07 1.17 0.26
H22 -2.34 1.04 0.48 0.94 0.03 0.07
H23 -1.18 2.95 1.33 0.40 -0.17 -1.31
H24 -2.59 -0.24 2.38 -0.64 -0.01 -0.21
H25 -1.74 -1.26 4.45 -2.23 -1.80 2.10
H26 0.61 -1.11 5.04 0.15 0.07 0.18
H27 2.13 0.21 3.52 2.69 0.07 0.88
H28 1.31 1.18 1.48 0.02 -0.03 0.05

Bond to hydrogen, length, relaxed length, force on H away from its neighbour:
C1–H17 1.03 1.08 1.68
C1–H18 1.12 1.08 -1.18
C1–H19 1.09 1.10 0.20
C7–H20 1.05 1.08 0.86
C8–H21 1.13 1.08 -1.18
C9–H22 1.13 1.10 -0.94
O10–H23 1.00 0.96 -1.34
C12–H24 1.06 1.09 0.67
C13–H25 1.00 1.08 3.55
C14–H26 1.08 1.08 0.17
C15–H27 1.02 1.09 2.79
C16–H28 1.08 1.08 -0.03

C/C(=C\c1ccccc1)C1CC1

Energy above the relaxed shape: 0.32 eV

atom x y z Fx Fy Fz
C1 -0.29 -1.92 -0.72 -0.10 -0.02 -0.02
C2 -1.02 -0.72 -0.21 1.13 0.71 -0.12
C3 -0.44 0.33 0.40 0.28 -0.02 0.06
C4 1.00 0.55 0.62 -0.01 -0.05 0.06
C5 1.43 1.09 1.84 0.01 0.02 0.05
C6 2.78 1.32 2.08 0.02 0.01 0.02
C7 3.73 1.02 1.11 0.00 -0.01 -0.03
C8 3.31 0.51 -0.11 0.03 0.01 0.01
C9 1.96 0.28 -0.36 -0.03 0.01 0.03
C10 -2.44 -0.69 -0.45 -2.18 -4.71 2.10
C11 -3.06 -0.32 -1.73 0.09 0.59 -1.06
C12 -3.35 0.45 -0.47 -0.08 1.37 -0.09
H13 0.73 -1.99 -0.33 -0.04 0.02 0.01
H14 -0.83 -2.82 -0.44 -0.02 0.00 0.00
H15 -0.24 -1.91 -1.81 0.00 0.00 0.01
H16 -1.09 1.09 0.82 -0.01 0.05 -0.04
H17 0.70 1.33 2.60 0.01 -0.01 -0.01
H18 3.09 1.73 3.03 -0.01 0.00 0.00
H19 4.78 1.20 1.30 -0.01 0.00 0.00
H20 4.04 0.29 -0.89 -0.01 0.00 0.01
H21 1.65 -0.10 -1.32 0.00 -0.01 -0.01
H22 -2.96 -1.66 0.01 1.10 1.94 -0.89
H23 -2.37 0.12 -2.43 -0.18 0.18 -0.16
H24 -3.86 -0.91 -2.17 0.11 -0.14 0.11
H25 -2.88 1.41 -0.37 -0.20 0.18 -0.16
H26 -4.34 0.38 -0.05 0.11 -0.14 0.14

Bond to hydrogen, length, relaxed length, force on H away from its neighbour:
C1–H13 1.09 1.09 -0.04
C1–H14 1.09 1.09 0.01
C1–H15 1.09 1.09 -0.01
C3–H16 1.08 1.08 0.03
C5–H17 1.08 1.08 -0.02
C6–H18 1.08 1.08 0.00
C7–H19 1.08 1.08 -0.01
C8–H20 1.09 1.09 -0.01
C9–H21 1.08 1.08 0.01
C10–H22 1.19 1.09 -2.40
C11–H23 1.08 1.08 0.06
C11–H24 1.09 1.09 -0.05
C12–H25 1.07 1.07 0.06
C12–H26 1.08 1.08 -0.04